Bonds broken and formed (calculated, gas phase, 298.15 K, bond dissociation enthalpies in kcal/mol, ±0.5 kcal/mol):

NC=C=Cc1ccc([N+](=O)[O-])cc1 + O → NO + C=C=Cc1ccc([N+](=O)[O-])cc1: ΔH 42.8 kcal/mol
  broken: N-C in NC=C=Cc1ccc([N+](=O)[O-])cc1 72.0, O-H in O 118.6
  formed: N-O in NO 63.6, C-H in C=C=Cc1ccc([N+](=O)[O-])cc1 84.2

C=CC(=O)OC[N+](=O)[O-] + C → C[N+](=O)[O-] + C=CC(=O)OC: ΔH 3.3 kcal/mol
  broken: N-C in C=CC(=O)OC[N+](=O)[O-] 58.2, C-H in C 104.7
  formed: N-C in C[N+](=O)[O-] 60.5, C-H in C=CC(=O)OC 99.1